**Acidities, computed (isolated molecules, 298.15 K, ±0.5 kcal/mol)**

COc1ccc(COC(=O)CC2CCC2)cc1:

ion formed	atom	deprotonation enthalpy (kcal/mol)
COc1ccc(COC(=O)[CH-]C2CCC2)cc1	C	365.7

COc1ccc(COC(=O)CCC#N)cc1:

ion formed	atom	deprotonation enthalpy (kcal/mol)
COc1ccc(COC(=O)[CH-]CC#N)cc1	C	355.7
COc1ccc(COC(=O)C[CH-]C#N)cc1	C	364.6

CP(C)(=O)CC(=O)OCC(N)=O:

ion formed	atom	deprotonation enthalpy (kcal/mol)
CP(C)(=O)[CH-]C(=O)OCC(N)=O	C	339.8
CP(C)(=O)CC(=O)OCC([NH-])=O	N	345.8
CP(C)(=O)CC(=O)O[CH-]C(N)=O	C	366.4

CP(C)(=O)CC(=O)OCCc1ccccc1:

ion formed	atom	deprotonation enthalpy (kcal/mol)
CP(C)(=O)[CH-]C(=O)OCCc1ccccc1	C	347.6

CP(C)(=O)CC(=O)OC[N+](=O)[O-]:

ion formed	atom	deprotonation enthalpy (kcal/mol)
CP(C)(=O)[CH-]C(=O)OC[N+](=O)[O-]	C	335.5
CP(C)(=O)CC(=O)O[CH-][N+](=O)[O-]	C	341.8

CP(C)CC(=O)OCCO:

ion formed	atom	deprotonation enthalpy (kcal/mol)
CP(C)[CH-]C(=O)OCCO	C	349.5
CP(C)CC(=O)OCC[O-]	O	362.2

CP(C)COC(=O)CC=O:

ion formed	atom	deprotonation enthalpy (kcal/mol)
CP(C)COC(=O)[CH-]C=O	C	335.9

CP(C)COC(=O)CS(C)=O:

ion formed	atom	deprotonation enthalpy (kcal/mol)
CP(C)COC(=O)[CH-]S(C)=O	C	346.4
[CH2-]S(=O)CC(=O)OCP(C)C	C	363.1